Computed conformers of C=C(C)C[C@H](N=O)N(C)C (gas phase, atoms numbered as in the SMILES, hydrogens last, ±0.1 kcal/mol):

conformer	shape	ΔE (kcal/mol)
1	C1-C2-C4-C5 -128°; C2-C4-C5-N6 175°; C4-C5-N6-O7 91°; C4-C5-N8-C9 55°	0.00
2	C1-C2-C4-C5 115°; C2-C4-C5-N6 -71°; C4-C5-N6-O7 108°; C4-C5-N8-C9 54°	0.83
3	C1-C2-C4-C5 -119°; C2-C4-C5-N6 -87°; C4-C5-N6-O7 133°; C4-C5-N8-C9 -173°	1.40
4	C1-C2-C4-C5 0°; C2-C4-C5-N6 -179°; C4-C5-N6-O7 98°; C4-C5-N8-C9 177°	1.43